Conformers, computed (isolated molecules, atoms numbered as in the SMILES, hydrogens last, from a machine-learned potential, ±0.4 kJ/mol)

NC/C=C\C=N\[C@@H]1CO1:

conformer: shape | relative energy (kJ/mol)
1: H10-N1-C2-C3 -68°; N1-C2-C3-C4 123°; C3-C4-C5-N6 179°; C5-N6-C7-C8 77° | 0.0
2: H10-N1-C2-C3 54°; N1-C2-C3-C4 -121°; C3-C4-C5-N6 -179°; C5-N6-C7-C8 78° | 0.9
3: H10-N1-C2-C3 54°; N1-C2-C3-C4 81°; C3-C4-C5-N6 -24°; C5-N6-C7-C8 77° | 5.8
4: H10-N1-C2-C3 68°; N1-C2-C3-C4 -129°; C3-C4-C5-N6 -179°; C5-N6-C7-C8 -152° | 6.9
5: H10-N1-C2-C3 -67°; N1-C2-C3-C4 128°; C3-C4-C5-N6 179°; C5-N6-C7-C8 -150° | 7.0

NC/C=C\C=N\CCl:

1: H9-N1-C2-C3 68°; N1-C2-C3-C4 -127°; C3-C4-C5-N6 -179°; C5-N6-C7-Cl8 113° | 0.0
2: H9-N1-C2-C3 173°; N1-C2-C3-C4 133°; C3-C4-C5-N6 177°; C5-N6-C7-Cl8 112° | 0.3
3: H9-N1-C2-C3 55°; N1-C2-C3-C4 62°; C3-C4-C5-N6 178°; C5-N6-C7-Cl8 112° | 3.4
4: H9-N1-C2-C3 65°; N1-C2-C3-C4 20°; C3-C4-C5-N6 -179°; C5-N6-C7-Cl8 -113° | 4.0
5: H9-N1-C2-C3 173°; N1-C2-C3-C4 158°; C3-C4-C5-N6 18°; C5-N6-C7-Cl8 114° | 5.0

NC/C=C/C=N/S:

1: H8-N1-C2-C3 59°; N1-C2-C3-C4 0°; C3-C4-C5-N6 -180°; C5-N6-S7-H15 180° | 0.0
2: H8-N1-C2-C3 68°; N1-C2-C3-C4 -124°; C3-C4-C5-N6 -180°; C5-N6-S7-H15 -180° | 0.5
3: H8-N1-C2-C3 -55°; N1-C2-C3-C4 117°; C3-C4-C5-N6 180°; C5-N6-S7-H15 180° | 1.3
4: H8-N1-C2-C3 68°; N1-C2-C3-C4 4°; C3-C4-C5-N6 179°; C5-N6-S7-H15 180° | 1.3
5: H8-N1-C2-C3 -179°; N1-C2-C3-C4 125°; C3-C4-C5-N6 180°; C5-N6-S7-H15 180° | 7.5